**Conformers (computed, isolated molecules, atoms numbered as in the SMILES, hydrogens last, machine-learned potential, ±0.1 kcal/mol)**

C=C/C=N/c1ccc(C#N)cc1

conformer  shape                               energy above the lowest (kcal/mol)
1          C1-C2-C3-N4 180°; C3-N4-C5-C6 135°  0.00
2          C1-C2-C3-N4 4°; C3-N4-C5-C6 46°     2.65

N/C=C/C=C\c1ccc(F)cc1

conformer  shape                                                  energy above the lowest (kcal/mol)
1          H13-N1-C2-C3 152°; C2-C3-C4-C5 -178°; C4-C5-C6-C7 40°  0.00
2          H13-N1-C2-C3 -17°; C2-C3-C4-C5 36°; C4-C5-C6-C7 -141°  3.86

N/C=C\C=C/c1ccc(F)cc1

conformer  shape                                                  energy above the lowest (kcal/mol)
1          H13-N1-C2-C3 -25°; C2-C3-C4-C5 170°; C4-C5-C6-C7 148°  0.00
2          H13-N1-C2-C3 154°; C2-C3-C4-C5 43°; C4-C5-C6-C7 20°    0.72

N/C=C\C=C\c1ccc(F)cc1

conformer  shape                                                   energy above the lowest (kcal/mol)
1          H13-N1-C2-C3 23°; C2-C3-C4-C5 -178°; C4-C5-C6-C7 -169°  0.00
2          H13-N1-C2-C3 153°; C2-C3-C4-C5 29°; C4-C5-C6-C7 -161°   1.12

CO[C@@H](N)C(=O)NCC(C)C

conformer  shape                                                                                                                       energy above the lowest (kcal/mol)
1          C1-O2-C3-N4 68°; O2-C3-N4-H16 -172°; O2-C3-C5-O6 -176°; C3-C5-N7-C8 178°; C5-N7-C8-C9 -85°                                  0.00
2          C1-O2-C3-N4 -50°; O2-C3-N4-H16 142°; O2-C3-C5-O6 -148°; C3-C5-N7-C8 177°; C5-N7-C8-C9 143°; hydrogen bond N4-H···O6 2.14 Å  0.70
3          C1-O2-C3-N4 157°; O2-C3-N4-H16 52°; O2-C3-C5-O6 30°; C3-C5-N7-C8 -179°; C5-N7-C8-C9 -83°                                    1.20
4          C1-O2-C3-N4 156°; O2-C3-N4-H16 -66°; O2-C3-C5-O6 36°; C3-C5-N7-C8 -175°; C5-N7-C8-C9 104°                                   1.42

ClC[N@@]1C[C@@H]1Cc1ccccc1

conformer  shape                                                  energy above the lowest (kcal/mol)
1          Cl1-C2-N3-C4 -35°; C4-C5-C6-C7 -149°; C5-C6-C7-C8 79°  0.00
2          Cl1-C2-N3-C4 -37°; C4-C5-C6-C7 89°; C5-C6-C7-C8 87°    0.82
3          Cl1-C2-N3-C4 86°; C4-C5-C6-C7 -149°; C5-C6-C7-C8 74°   2.62
4          Cl1-C2-N3-C4 -36°; C4-C5-C6-C7 33°; C5-C6-C7-C8 -100°  3.25
5          Cl1-C2-N3-C4 -151°; C4-C5-C6-C7 88°; C5-C6-C7-C8 87°   3.33